**Electron affinities of radicals (calculated, gas phase, 298.15 K, machine-learned potential, ±0.5 kcal/mol)**

radical	anion	electron affinity (kcal/mol)
O=C(O)[C]1CCC1C1CC1	O=C(O)[C-]1CCC1C1CC1	39.7
[NH]c1ccc(C2CCC2C(F)(F)F)cc1	[NH-]c1ccc(C2CCC2C(F)(F)F)cc1	42.0
[O]C(=O)C1CCC1C1CC1	O=C([O-])C1CCC1C1CC1	79.2